Conformers, calculated (isolated molecules, atoms numbered as in the SMILES, hydrogens last, ±0.4 kJ/mol)

C[C@@H]1CC[C@@H](C(C)(C)C)C1=O

{"conformer": "1", "shape": "C4-C5-C6-C7 -49°", "relative_energy_kj_per_mol": 0.00}
{"conformer": "2", "shape": "C4-C5-C6-C7 179°", "relative_energy_kj_per_mol": 10.92}

OCCC1=CCC[C@@H]1CCl

{"conformer": "1", "shape": "H11-O1-C2-C3 -71°; O1-C2-C3-C4 66°; C2-C3-C4-C5 65°; C7-C8-C9-Cl10 -54°", "relative_energy_kj_per_mol": 0.00}
{"conformer": "2", "shape": "H11-O1-C2-C3 -178°; O1-C2-C3-C4 -67°; C2-C3-C4-C5 -109°; C7-C8-C9-Cl10 -63°", "relative_energy_kj_per_mol": 1.65}
{"conformer": "3", "shape": "H11-O1-C2-C3 52°; O1-C2-C3-C4 -66°; C2-C3-C4-C5 -12°; C7-C8-C9-Cl10 63°", "relative_energy_kj_per_mol": 4.67}
{"conformer": "4", "shape": "H11-O1-C2-C3 -43°; O1-C2-C3-C4 61°; C2-C3-C4-C5 -107°; C7-C8-C9-Cl10 176°", "relative_energy_kj_per_mol": 4.83}
{"conformer": "5", "shape": "H11-O1-C2-C3 -178°; O1-C2-C3-C4 -178°; C2-C3-C4-C5 -114°; C7-C8-C9-Cl10 63°", "relative_energy_kj_per_mol": 6.64}

COC(=O)[C@@H]1CCCC[C@@H]1C

{"conformer": "1", "shape": "C1-O2-C3-O4 1°; O2-C3-C5-C6 -169°; C3 on C5 equatorial; C11 on C10 axial", "relative_energy_kj_per_mol": 0.00}
{"conformer": "2", "shape": "C1-O2-C3-O4 -1°; O2-C3-C5-C6 -91°; C3 on C5 axial; C11 on C10 equatorial", "relative_energy_kj_per_mol": 0.27}
{"conformer": "3", "shape": "C1-O2-C3-O4 0°; O2-C3-C5-C6 16°; C3 on C5 equatorial; C11 on C10 axial", "relative_energy_kj_per_mol": 3.63}
{"conformer": "4", "shape": "C1-O2-C3-O4 -1°; O2-C3-C5-C6 66°; C3 on C5 axial; C11 on C10 equatorial", "relative_energy_kj_per_mol": 5.95}

COC(=O)[C@@H]1CCCC[C@H]1C

{"conformer": "1", "shape": "C1-O2-C3-O4 -1°; O2-C3-C5-C6 -98°; C3 on C5 equatorial; C11 on C10 equatorial", "relative_energy_kj_per_mol": 0.00}
{"conformer": "2", "shape": "C1-O2-C3-O4 0°; O2-C3-C5-C6 69°; C3 on C5 equatorial; C11 on C10 equatorial", "relative_energy_kj_per_mol": 2.12}
{"conformer": "3", "shape": "C1-O2-C3-O4 0°; O2-C3-C5-C6 -56°; C3 on C5 axial; C11 on C10 axial", "relative_energy_kj_per_mol": 10.09}
{"conformer": "4", "shape": "C1-O2-C3-O4 0°; O2-C3-C5-C6 170°; C3 on C5 axial; C11 on C10 axial", "relative_energy_kj_per_mol": 10.76}

COCN(C)[C@@H]1COC[C@@H]1NN

{"conformer": "1", "shape": "C1-O2-C3-N4 -179°; O2-C3-N4-C5 -65°; C3-N4-C6-C7 179°; C9-C10-N11-N12 79°; C10-N11-N12-H28 89°", "relative_energy_kj_per_mol": 0.00}
{"conformer": "2", "shape": "C1-O2-C3-N4 -70°; O2-C3-N4-C5 -66°; C3-N4-C6-C7 -54°; C9-C10-N11-N12 79°; C10-N11-N12-H28 89°", "relative_energy_kj_per_mol": 1.35}
{"conformer": "3", "shape": "C1-O2-C3-N4 67°; O2-C3-N4-C5 67°; C3-N4-C6-C7 -175°; C9-C10-N11-N12 79°; C10-N11-N12-H28 -154°", "relative_energy_kj_per_mol": 1.39}
{"conformer": "4", "shape": "C1-O2-C3-N4 -180°; O2-C3-N4-C5 -63°; C3-N4-C6-C7 55°; C9-C10-N11-N12 172°; C10-N11-N12-H28 -86°; hydrogen bond N11-H···O2 2.12 Å", "relative_energy_kj_per_mol": 1.60}
{"conformer": "5", "shape": "C1-O2-C3-N4 179°; O2-C3-N4-C5 65°; C3-N4-C6-C7 -49°; C9-C10-N11-N12 90°; C10-N11-N12-H28 173°; hydrogen bond N11-H···N4 2.27 Å", "relative_energy_kj_per_mol": 7.43}

COCN(C)[C@@H]1COC[C@H]1NN

{"conformer": "1", "shape": "C1-O2-C3-N4 -174°; O2-C3-N4-C5 66°; C3-N4-C6-C7 -163°; C9-C10-N11-N12 -169°; C10-N11-N12-H28 -99°", "relative_energy_kj_per_mol": 0.00}
{"conformer": "2", "shape": "C1-O2-C3-N4 179°; O2-C3-N4-C5 -66°; C3-N4-C6-C7 162°; C9-C10-N11-N12 -81°; C10-N11-N12-H28 -31°; hydrogen bond N11-H···O2 2.21 Å", "relative_energy_kj_per_mol": 3.10}
{"conformer": "3", "shape": "C1-O2-C3-N4 179°; O2-C3-N4-C5 -68°; C3-N4-C6-C7 -78°; C9-C10-N11-N12 174°; C10-N11-N12-H28 -24°", "relative_energy_kj_per_mol": 5.92}
{"conformer": "4", "shape": "C1-O2-C3-N4 65°; O2-C3-N4-C5 -173°; C3-N4-C6-C7 -175°; C9-C10-N11-N12 -164°; C10-N11-N12-H28 -170°; hydrogen bond N12-H···O2 2.26 Å", "relative_energy_kj_per_mol": 11.40}
{"conformer": "5", "shape": "C1-O2-C3-N4 -169°; O2-C3-N4-C5 -62°; C3-N4-C6-C7 176°; C9-C10-N11-N12 54°; C10-N11-N12-H28 147°", "relative_energy_kj_per_mol": 12.00}